Calculated conformers (isolated molecules, atoms numbered as in the SMILES, hydrogens last, from a machine-learned potential, ±0.004 eV)

NS(=O)(=O)c1nnc(C(F)(F)F)[nH]1:

conformer: shape | relative energy (eV)
- 1: H14-N1-S2-O3 -179°; N1-S2-C5-N6 -1°; N7-C8-C9-F10 61° | 0.000
- 2: H14-N1-S2-O3 -1°; N1-S2-C5-N6 -62°; N7-C8-C9-F10 160° | 0.060
- 3: H14-N1-S2-O3 -3°; N1-S2-C5-N6 -64°; N7-C8-C9-F10 -157° | 0.060
- 4: H14-N1-S2-O3 -3°; N1-S2-C5-N6 -63°; N7-C8-C9-F10 3° | 0.066

16
NS(=O)(=O)c1nnc(C(F)(F)F)[nH]1 conformer 1, 0.000 eV
N 1.96 -2.52 -0.61
S 1.22 -1.33 -1.40
O 0.22 -1.90 -2.24
O 2.21 -0.44 -1.90
C 0.35 -0.44 -0.14
N 0.33 -0.75 1.13
N -0.46 0.18 1.76
C -0.88 1.00 0.84
C -1.78 2.18 1.07
F -1.22 3.06 1.88
F -2.95 1.81 1.58
F -2.01 2.79 -0.11
N -0.41 0.66 -0.39
H 2.67 -2.20 0.02
H 1.32 -3.20 -0.21
H -0.57 1.11 -1.27

16
NS(=O)(=O)c1nnc(C(F)(F)F)[nH]1 conformer 2, 0.060 eV
N 0.64 -3.00 -0.07
S 1.02 -1.72 -0.98
O 2.27 -1.21 -0.53
O 0.74 -2.02 -2.33
C -0.13 -0.48 -0.46
N -1.43 -0.52 -0.55
N -1.90 0.67 -0.03
C -0.85 1.36 0.33
C -0.87 2.74 0.91
F 0.28 2.97 1.56
F -0.97 3.67 -0.04
F -1.87 2.90 1.76
N 0.30 0.68 0.09
H 1.32 -3.25 0.62
H 0.20 -3.75 -0.57
H 1.25 0.94 0.28

16
NS(=O)(=O)c1nnc(C(F)(F)F)[nH]1 conformer 3, 0.060 eV
N -1.37 -2.70 -0.35
S -0.58 -1.69 -1.33
O 0.79 -2.09 -1.39
O -1.37 -1.46 -2.48
C -0.52 -0.18 -0.41
N -1.53 0.56 -0.03
N -1.00 1.64 0.64
C 0.30 1.49 0.62
C 1.29 2.41 1.26
F 2.48 2.29 0.65
F 0.91 3.67 1.19
F 1.47 2.10 2.55
N 0.66 0.36 -0.03
H -0.80 -3.45 0.01
H -2.30 -2.94 -0.66
H 1.58 -0.01 -0.23

16
NS(=O)(=O)c1nnc(C(F)(F)F)[nH]1 conformer 4, 0.066 eV
N 1.17 -2.58 -1.17
S 0.60 -2.12 0.27
O -0.78 -2.48 0.34
O 1.54 -2.47 1.27
C 0.55 -0.36 0.17
N 1.56 0.46 0.01
N 1.04 1.73 0.01
C -0.25 1.61 0.18
C -1.23 2.74 0.26
F -0.64 3.91 0.07
F -1.84 2.75 1.45
F -2.19 2.59 -0.67
N -0.62 0.31 0.28
H 0.51 -3.06 -1.74
H 2.11 -2.94 -1.15
H -1.53 -0.09 0.41

CS(=O)(=O)[C@@H]1C[C@H]1Br:

- 1: C1-S2-C5-C6 150° | 0.000
- 2: C1-S2-C5-C6 -81° | 0.029
- 3: C1-S2-C5-C6 47° | 0.228

15
CS(=O)(=O)[C@@H]1C[C@H]1Br conformer 1, 0.000 eV
C -1.40 -0.89 1.36
S 0.30 -0.83 0.88
O 0.79 -2.17 0.78
O 0.97 0.13 1.72
C 0.23 -0.14 -0.74
C 1.41 0.69 -1.18
C 0.12 1.34 -0.86
Br -0.97 2.04 -2.25
H -1.41 -1.29 2.37
H -1.81 0.11 1.34
H -1.93 -1.56 0.68
H -0.26 -0.77 -1.46
H 1.69 0.59 -2.22
H 2.21 0.83 -0.47
H 0.05 1.92 0.05

15
CS(=O)(=O)[C@@H]1C[C@H]1Br conformer 2, 0.029 eV
C -0.56 -0.78 -1.95
S -0.99 -0.67 -0.25
O -0.50 -1.85 0.41
O -2.38 -0.31 -0.16
C -0.03 0.68 0.33
C 1.42 0.45 0.67
C 0.42 0.60 1.75
Br 0.39 2.20 2.79
H 0.51 -0.96 -2.04
H -1.13 -1.61 -2.35
H -0.85 0.15 -2.45
H -0.34 1.64 -0.06
H 1.81 -0.55 0.52
H 2.09 1.27 0.47
H 0.14 -0.27 2.33

15
CS(=O)(=O)[C@@H]1C[C@H]1Br conformer 3, 0.228 eV
C 0.70 -1.58 0.71
S -0.94 -1.02 0.36
O -1.64 -0.93 1.60
O -1.45 -1.82 -0.71
C -0.76 0.62 -0.26
C 0.26 0.98 -1.31
C 0.40 1.50 0.09
Br 0.07 3.33 0.46
H 0.56 -2.62 1.01
H 1.13 -1.01 1.53
H 1.32 -1.54 -0.19
H -1.73 1.08 -0.32
H 0.96 0.23 -1.63
H -0.07 1.67 -2.07
H 1.19 1.11 0.71

C1CC[C@@H]2OC[C@@H](C[C@@H]3NCCS3)C[C@@]23CCCC[C@H]3C1:

- 1: C6-C7-C8-C9 178°; C7-C8-C9-N10 177°; C3 on C4 axial; C8 on C7 axial; C16 on C15 axial; C20 on C15 equatorial; C14 on C15 axial; C4 on C15 equatorial; C21 on C20 axial | 0.000
- 2: C6-C7-C8-C9 -84°; C7-C8-C9-N10 -70°; C3 on C4 axial; C8 on C7 axial; C16 on C15 axial; C20 on C15 equatorial; C14 on C15 axial; C4 on C15 equatorial; C21 on C20 axial | 0.019
- 3: C6-C7-C8-C9 -98°; C7-C8-C9-N10 -175°; C3 on C4 axial; C8 on C7 axial; C16 on C15 axial; C20 on C15 equatorial; C14 on C15 axial; C4 on C15 equatorial; C21 on C20 axial | 0.042
- 4: C6-C7-C8-C9 -100°; C7-C8-C9-N10 54°; C3 on C4 axial; C8 on C7 axial; C16 on C15 axial; C20 on C15 equatorial; C14 on C15 axial; C4 on C15 equatorial; C21 on C20 axial | 0.051
- 5: C6-C7-C8-C9 -30°; C7-C8-C9-N10 74°; C3 on C4 axial; C8 on C7 axial; C16 on C15 axial; C20 on C15 equatorial; C14 on C15 axial; C4 on C15 equatorial; C21 on C20 axial; hydrogen bond N10-H···O5 2.13 Å | 0.099

C1CC[C@@H]2OC[C@@H](C[C@H]3NCCS3)C[C@]23CCCC[C@@H]3C1:

- 1: C6-C7-C8-C9 -63°; C7-C8-C9-N10 -179°; C3 on C4 equatorial; C8 on C7 equatorial; C16 on C15 axial; C20 on C15 equatorial; C14 on C15 axial; C4 on C15 equatorial; C21 on C20 axial | 0.000
- 2: C6-C7-C8-C9 -175°; C7-C8-C9-N10 159°; C3 on C4 equatorial; C8 on C7 equatorial; C16 on C15 axial; C20 on C15 equatorial; C14 on C15 axial; C4 on C15 equatorial; C21 on C20 axial | 0.021
- 3: C6-C7-C8-C9 -142°; C7-C8-C9-N10 -52°; C3 on C4 equatorial; C8 on C7 equatorial; C16 on C15 axial; C20 on C15 equatorial; C14 on C15 axial; C4 on C15 equatorial; C21 on C20 axial | 0.056
- 4: C6-C7-C8-C9 78°; C7-C8-C9-N10 173°; C3 on C4 equatorial; C8 on C7 equatorial; C16 on C15 axial; C20 on C15 equatorial; C14 on C15 axial; C4 on C15 equatorial; C21 on C20 axial | 0.092
- 5: C6-C7-C8-C9 -65°; C7-C8-C9-N10 -43°; C3 on C4 equatorial; C8 on C7 equatorial; C16 on C15 axial; C20 on C15 equatorial; C14 on C15 axial; C4 on C15 equatorial; C21 on C20 axial | 0.095

OCC[C@@H](Br)CC1CC1:

- 1: H10-O1-C2-C3 -170°; O1-C2-C3-C4 62°; C2-C3-C4-Br5 66°; C3-C4-C6-C7 176°; C4-C6-C7-C8 -77° | 0.000
- 2: H10-O1-C2-C3 -169°; O1-C2-C3-C4 61°; C2-C3-C4-Br5 65°; C3-C4-C6-C7 68°; C4-C6-C7-C8 148° | 0.022
- 3: H10-O1-C2-C3 -170°; O1-C2-C3-C4 61°; C2-C3-C4-Br5 68°; C3-C4-C6-C7 -55°; C4-C6-C7-C8 -161° | 0.052
- 4: H10-O1-C2-C3 70°; O1-C2-C3-C4 60°; C2-C3-C4-Br5 68°; C3-C4-C6-C7 68°; C4-C6-C7-C8 147° | 0.053
- 5: H10-O1-C2-C3 60°; O1-C2-C3-C4 -89°; C2-C3-C4-Br5 59°; C3-C4-C6-C7 66°; C4-C6-C7-C8 78° | 0.055

CS[C@@H](O)Cc1ccc(C#N)cc1:

- 1: C1-S2-C3-O4 64°; S2-C3-O4-H18 55°; S2-C3-C5-C6 -64°; C3-C5-C6-C7 -85° | 0.000
- 2: C1-S2-C3-O4 63°; S2-C3-O4-H18 51°; S2-C3-C5-C6 68°; C3-C5-C6-C7 -102° | 0.029
- 3: C1-S2-C3-O4 -63°; S2-C3-O4-H18 -53°; S2-C3-C5-C6 169°; C3-C5-C6-C7 83° | 0.029
- 4: C1-S2-C3-O4 -61°; S2-C3-O4-H18 -49°; S2-C3-C5-C6 65°; C3-C5-C6-C7 78° | 0.036
- 5: C1-S2-C3-O4 -48°; S2-C3-O4-H18 -51°; S2-C3-C5-C6 -59°; C3-C5-C6-C7 106° | 0.048